**Reaction enthalpies from bond strengths, computed (gas phase, 298.15 K, bond dissociation enthalpies in kcal/mol, from a machine-learned potential, ±0.6 kcal/mol)**

C#Cc1cccc(NC(=O)CN)c1 + OO -> NCO + C#Cc1cccc(NC(=O)O)c1
Broken: C-C in C#Cc1cccc(NC(=O)CN)c1 83.2, O-O in OO 50.1
Formed: C-O in NCO 92.4, C-O in C#Cc1cccc(NC(=O)O)c1 109.2
ΔH = 133.3 - 201.6 = -68.3 kcal/mol